# Bond dissociation enthalpy by substituent, calculated (gas phase, 298.15 K, from a machine-learned potential, ±0.02 eV)

substituent: molecule | product | bond dissociation enthalpy (eV)
H: BrCc1ccccc1 | [CH2]Br + [c]1ccccc1 | 4.443
methylsulfinyl: CS(=O)c1cccc(CBr)c1 | CS(=O)c1c[c]ccc1 + [CH2]Br | 4.443
cyano: N#Cc1cccc(CBr)c1 | N#Cc1c[c]ccc1 + [CH2]Br | 4.447
hydroperoxy: OOc1cccc(CBr)c1 | OOc1c[c]ccc1 + [CH2]Br | 4.449
4-methylphenyl: Cc1ccc(-c2cccc(CBr)c2)cc1 | Cc1ccc(-c2c[c]ccc2)cc1 + [CH2]Br | 4.450
phosphonooxy: O=P(O)(O)Oc1cccc(CBr)c1 | O=P(O)(O)Oc1c[c]ccc1 + [CH2]Br | 4.451
methylperoxy: COOc1cccc(CBr)c1 | COOc1c[c]ccc1 + [CH2]Br | 4.455

tert-butyl: CC(C)(C)c1cccnc1C(C)(C)C | CC(C)(C)c1cc[c]nc1C(C)(C)C + [H] | 4.582
dimethylamino: CN(C)c1ncccc1C(C)(C)C | CN(C)c1n[c]ccc1C(C)(C)C + [H] | 4.639
methyl: Cc1ncccc1C(C)(C)C | Cc1n[c]ccc1C(C)(C)C + [H] | 4.639
phenyl: CC(C)(C)c1cccnc1-c1ccccc1 | CC(C)(C)c1cc[c]nc1-c1ccccc1 + [H] | 4.644
ethynyl: C#Cc1ncccc1C(C)(C)C | C#Cc1n[c]ccc1C(C)(C)C + [H] | 4.658
methylthio: CSc1ncccc1C(C)(C)C | CSc1n[c]ccc1C(C)(C)C + [H] | 4.664
trifluoromethyl: CC(C)(C)c1cccnc1C(F)(F)F | CC(C)(C)c1cc[c]nc1C(F)(F)F + [H] | 4.678
methoxycarbonyl: COC(=O)c1ncccc1C(C)(C)C | COC(=O)c1n[c]ccc1C(C)(C)C + [H] | 4.682
chloro: CC(C)(C)c1cccnc1Cl | CC(C)(C)c1cc[c]nc1Cl + [H] | 4.701
bromo: CC(C)(C)c1cccnc1Br | CC(C)(C)c1cc[c]nc1Br + [H] | 4.702
hydroxy: CC(C)(C)c1cccnc1O | CC(C)(C)c1cc[c]nc1O + [H] | 4.721
carboxy: CC(C)(C)c1cccnc1C(=O)O | CC(C)(C)c1cc[c]nc1C(=O)O + [H] | 4.730

cyano: N#CCC(=O)CCN | [CH2]C#N + NCC[C]=O | 3.271
formyl: NCCC(=O)CC=O | NCC[C]=O + [CH2]C=O | 3.290
methylthio: CSCC(=O)CCN | [CH2]SC + NCC[C]=O | 3.343
mercapto: NCCC(=O)CS | NCC[C]=O + [CH2]S | 3.360
methoxycarbonyl: COC(=O)CC(=O)CCN | [CH2]C(=O)OC + NCC[C]=O | 3.422
acetamido: CC(=O)NCC(=O)CCN | [CH2]NC(C)=O + NCC[C]=O | 3.437
methoxy: COCC(=O)CCN | [CH2]OC + NCC[C]=O | 3.447
bromo: NCCC(=O)CBr | NCC[C]=O + [CH2]Br | 3.540
acetoxy: CC(=O)OCC(=O)CCN | [CH2]OC(C)=O + NCC[C]=O | 3.610
ethyl: CCCC(=O)CCN | [CH2]CC + NCC[C]=O | 3.664
propargyl: C#CCCC(=O)CCN | C#CC[CH2] + NCC[C]=O | 3.707
hydroxymethyl: NCCC(=O)CCO | NCC[C]=O + [CH2]CO | 3.765